Vibrations (calculated, isolated molecules, harmonic)

CC(=O)C[C@@H]1CC[C@H](CCl)C1=O, C9H13ClO2:

Frequencies (harmonic, cm-1): 39, 59, 80, 92, 110, 129, 161, 208, 238, 257, 307, 358, 428, 457, 502, 562, 605, 632, 704, 734, 792, 803, 828, 862, 893, 942, 960, 984, 1001, 1044, 1060, 1081, 1122, 1151, 1160, 1198, 1206, 1232, 1254, 1267, 1309, 1316, 1333, 1350, 1366, 1372, 1387, 1407, 1444, 1474, 1487, 1493, 1499, 1513, 1771, 1794, 3009, 3039, 3046, 3054, 3072, 3080, 3084, 3106, 3114, 3117, 3126, 3166, 3173
Zero-point energy: 130.1 kcal/mol
Entropy at 298.15 K (vibrations below 60 cm^-1 counted as 60): 471.3 J/(mol K)
Rotational constants (GHz): 1.408, 0.478, 0.442

CC(=O)C[C@@H]1CC[C@@H](Cc2ccccc2)C1=O, C15H18O2:

Frequencies (harmonic, cm-1): 23, 30, 38, 65, 73, 98, 122, 128, 183, 205, 240, 250, 302, 354, 366, 414, 451, 454, 479, 495, 546, 554, 609, 628, 653, 705, 715, 736, 771, 792, 810, 837, 866, 894, 905, 936, 940, 966, 978, 992, 999, 1007, 1014, 1019, 1050, 1059, 1074, 1100, 1127, 1153, 1172, 1179, 1187, 1201, 1205, 1224, 1238, 1256, 1291, 1306, 1319, 1332, 1345, 1352, 1366, 1369, 1382, 1390, 1405, 1445, 1474, 1486, 1487, 1488, 1498, 1510, 1533, 1630, 1653, 1771, 1792, 3011, 3024, 3037, 3046, 3047, 3047, 3065, 3077, 3094, 3103, 3117, 3119, 3164, 3165, 3179, 3189, 3197, 3206
Zero-point energy: 186.4 kcal/mol
Entropy at 298.15 K (vibrations below 60 cm^-1 counted as 60): 536.1 J/(mol K)
Rotational constants (GHz): 1.159, 0.247, 0.237

CC(=O)C[C@@H]1CC[C@@H](Cl)C1=O, C8H11ClO2:

Frequencies (harmonic, cm-1): 37, 53, 92, 114, 120, 191, 209, 249, 297, 320, 403, 455, 479, 513, 559, 636, 694, 747, 794, 829, 867, 894, 929, 975, 988, 1000, 1043, 1068, 1127, 1154, 1172, 1185, 1204, 1251, 1263, 1303, 1311, 1330, 1344, 1369, 1386, 1406, 1446, 1474, 1486, 1498, 1509, 1771, 1815, 3026, 3039, 3046, 3056, 3072, 3079, 3093, 3116, 3121, 3133, 3165
Zero-point energy: 111.9 kcal/mol
Entropy at 298.15 K (vibrations below 60 cm^-1 counted as 60): 443.7 J/(mol K)
Rotational constants (GHz): 1.920, 0.574, 0.527

CC(=O)C[C@@H]1CC[C@H](Cl)C1=O, C8H11ClO2:

Frequencies (harmonic, cm-1): 27, 34, 73, 99, 123, 173, 184, 246, 310, 335, 394, 470, 501, 554, 604, 625, 646, 731, 811, 824, 863, 891, 936, 958, 973, 1009, 1032, 1083, 1141, 1157, 1174, 1195, 1198, 1240, 1268, 1270, 1294, 1327, 1346, 1359, 1391, 1410, 1457, 1475, 1486, 1486, 1508, 1773, 1806, 3027, 3034, 3042, 3046, 3059, 3072, 3116, 3128, 3137, 3149, 3165
Zero-point energy: 111.9 kcal/mol
Entropy at 298.15 K (vibrations below 60 cm^-1 counted as 60): 448.2 J/(mol K)
Rotational constants (GHz): 1.774, 0.516, 0.492

CC(=O)C[C@@H]1CC[C@H](N)C1=O, C8H13NO2:

Frequencies (harmonic, cm-1): 37, 85, 100, 112, 117, 212, 225, 260, 274, 304, 375, 432, 458, 501, 546, 616, 654, 697, 783, 794, 837, 866, 916, 934, 965, 980, 1004, 1043, 1052, 1090, 1125, 1147, 1157, 1198, 1216, 1248, 1270, 1288, 1310, 1332, 1348, 1369, 1387, 1408, 1419, 1444, 1474, 1487, 1490, 1510, 1677, 1771, 1793, 3010, 3037, 3046, 3047, 3070, 3078, 3093, 3116, 3118, 3128, 3166, 3481, 3559
Zero-point energy: 128.8 kcal/mol
Entropy at 298.15 K (vibrations below 60 cm^-1 counted as 60): 438.3 J/(mol K)
Rotational constants (GHz): 1.827, 0.822, 0.786

CC(=O)C[C@@H]1CC[C@@H](P(C)C)C1=O, C10H17O2P:

Frequencies (harmonic, cm-1): 30, 35, 61, 93, 104, 118, 132, 190, 196, 216, 222, 233, 255, 273, 293, 322, 405, 454, 482, 531, 559, 636, 682, 698, 731, 742, 791, 810, 833, 850, 881, 889, 926, 939, 970, 973, 981, 1002, 1039, 1064, 1119, 1126, 1166, 1180, 1203, 1226, 1251, 1296, 1306, 1314, 1329, 1331, 1348, 1372, 1386, 1405, 1445, 1465, 1469, 1475, 1475, 1484, 1487, 1495, 1508, 1771, 1784, 3014, 3016, 3023, 3026, 3028, 3037, 3045, 3067, 3077, 3109, 3111, 3111, 3116, 3122, 3126, 3144, 3163
Zero-point energy: 159.0 kcal/mol
Entropy at 298.15 K (vibrations below 60 cm^-1 counted as 60): 517.7 J/(mol K)
Rotational constants (GHz): 1.424, 0.398, 0.361